# Enthalpies of homolysis, calculated (isolated molecules, 298.15 K, machine-learned potential, ±0.5 kcal/mol)

## 2-isopropenylthiophene, C=C(C)c1cccs1

| bond | radicals formed | enthalpy of homolysis (kcal/mol) |
| --- | --- | --- |
| C-C | C=[C]c1cccs1 + methyl radical, [CH3] | 92.2 |
| C-C | C=[C]C + [c]1cccs1 | 118.5 |
| C-H | [CH]=C(C)c1cccs1 + hydrogen atom, [H] | 111.9 |
| C-H | [CH2]C(=C)c1cccs1 + hydrogen atom, [H] | 88.8 |
| C-H | C=C(C)c1[c]ccs1 + hydrogen atom, [H] | 115.0 |
| C-H | C=C(C)c1c[c]cs1 + hydrogen atom, [H] | 115.3 |
| C-H | C=C(C)c1cc[c]s1 + hydrogen atom, [H] | 116.4 |

## C=CCCC(C)CO

| bond | radicals formed | enthalpy of homolysis (kcal/mol) |
| --- | --- | --- |
| C-C | vinyl radical, [CH]=C + [CH2]CC(C)CO | 100.4 |
| C-C | allyl radical, [CH2]C=C + [CH2]C(C)CO | 74.3 |
| C-C | [CH2]CC=C + C[CH]CO | 88.1 |
| C-C | C=CCC[CH]CO + methyl radical, [CH3] | 88.8 |
| C-C | C=CCC[CH]C + [CH2]O | 84.9 |
| C-O | [CH2]C(C)CCC=C + hydroxyl radical, [OH] | 94.2 |
| C-H | [CH]=CCCC(C)CO + hydrogen atom, [H] | 111.0 |
| C-H | C=[C]CCC(C)CO + hydrogen atom, [H] | 107.7 |
| C-H | C=C[CH]CC(C)CO + hydrogen atom, [H] | 85.2 |
| C-H | C=CC[CH]C(C)CO + hydrogen atom, [H] | 99.1 |
| C-H | C=CCC[C](C)CO + hydrogen atom, [H] | 97.3 |
| C-H | [CH2]C(CO)CCC=C + hydrogen atom, [H] | 101.5 |
| C-H | C=CCCC(C)[CH]O + hydrogen atom, [H] | 94.2 |
| O-H | C=CCCC(C)C[O] + hydrogen atom, [H] | 104.3 |

## C1NCC2OCOC2O1

| bond | radicals formed | enthalpy of homolysis (kcal/mol) |
| --- | --- | --- |
| C-H | [CH]1NCC2OCOC2O1 + hydrogen atom, [H] | 92.0 |
| N-H | C1[N]CC2OCOC2O1 + hydrogen atom, [H] | 92.2 |
| C-H | [CH]1NCOC2OCOC12 + hydrogen atom, [H] | 87.8 |
| C-H | C1NC[C]2OCOC2O1 + hydrogen atom, [H] | 91.4 |
| C-H | [CH]1OC2CNCOC2O1 + hydrogen atom, [H] | 90.8 |
| C-H | C1NCC2OCO[C]2O1 + hydrogen atom, [H] | 92.8 |

## CCc1noc(Cl)n1

| bond | radicals formed | enthalpy of homolysis (kcal/mol) |
| --- | --- | --- |
| C-C | methyl radical, [CH3] + [CH2]c1noc(Cl)n1 | 82.2 |
| C-C | ethyl radical, [CH2]C + Clc1n[c]no1 | 113.2 |
| C-Cl | CCc1n[c]on1 + chlorine atom, [Cl] | 98.8 |
| C-H | [CH2]Cc1noc(Cl)n1 + hydrogen atom, [H] | 102.4 |
| C-H | C[CH]c1noc(Cl)n1 + hydrogen atom, [H] | 90.4 |

## CN=C(C)COC

| bond | radicals formed | enthalpy of homolysis (kcal/mol) |
| --- | --- | --- |
| C-N | methyl radical, [CH3] + COCC(C)=[N] | 72.1 |
| C-C | CN=[C]COC + methyl radical, [CH3] | 88.2 |
| C-C | C[C]=NC + [CH2]OC | 82.4 |
| C-O | [CH2]C(C)=NC + methoxy radical, C[O] | 74.1 |
| C-O | CN=C(C)C[O] + methyl radical, [CH3] | 83.3 |
| C-H | [CH2]N=C(C)COC + hydrogen atom, [H] | 88.6 |
| C-H | [CH2]C(COC)=NC + hydrogen atom, [H] | 91.7 |
| C-H | CN=C(C)[CH]OC + hydrogen atom, [H] | 83.5 |
| C-H | [CH2]OCC(C)=NC + hydrogen atom, [H] | 96.7 |

## C[Si](C)(C)C(O)CN

| bond | radicals formed | enthalpy of homolysis (kcal/mol) |
| --- | --- | --- |
| C-Si | methyl radical, [CH3] + C[Si](C)C(O)CN | 92.8 |
| C-Si | C[Si](C)C + NC[CH]O | 81.1 |
| C-O | C[Si](C)(C)[CH]CN + hydroxyl radical, [OH] | 91.0 |
| C-C | C[Si](C)(C)[CH]O + [CH2]N | 76.2 |
| C-N | [CH2]C(O)[Si](C)(C)C + amino radical, [NH2] | 85.5 |
| C-H | [CH2][Si](C)(C)C(O)CN + hydrogen atom, [H] | 100.9 |
| C-H | C[Si](C)(C)[C](O)CN + hydrogen atom, [H] | 87.8 |
| O-H | C[Si](C)(C)C([O])CN + hydrogen atom, [H] | 95.2 |
| C-H | C[Si](C)(C)C(O)[CH]N + hydrogen atom, [H] | 91.3 |
| N-H | C[Si](C)(C)C(O)C[NH] + hydrogen atom, [H] | 100.4 |